Tautomers, computed (isolated molecules, 298.15 K, machine-learned potential, ±1.7 kJ/mol)

{"tautomer_a": "ON=Cc1cn[nH]n1", "tautomer_b": "ON=Cc1cnn[nH]1", "delta_h_a_to_b_kj_per_mol": 9.2, "delta_g_a_to_b_kj_per_mol": 9.6, "b_at_equilibrium": 2}
{"tautomer_a": "ON=Cc1cn[nH]n1", "tautomer_b": "O=NC=C1C=NNN1", "delta_h_a_to_b_kj_per_mol": 172.4, "delta_g_a_to_b_kj_per_mol": 172.0, "b_at_equilibrium": "<1"}
{"tautomer_a": "ON=Cc1cn[nH]n1", "tautomer_b": "O=NCc1c[nH]nn1", "delta_h_a_to_b_kj_per_mol": 90.7, "delta_g_a_to_b_kj_per_mol": 86.4, "b_at_equilibrium": "<1"}
{"tautomer_a": "ON=Cc1cn[nH]n1", "tautomer_b": "O=NCc1cn[nH]n1", "delta_h_a_to_b_kj_per_mol": 76.9, "delta_g_a_to_b_kj_per_mol": 72.6, "b_at_equilibrium": "<1"}
{"tautomer_a": "NCC(=O)C1CCSC1", "tautomer_b": "NCC(O)=C1CCSC1", "delta_h_a_to_b_kj_per_mol": 34.5, "delta_g_a_to_b_kj_per_mol": 37.9, "b_at_equilibrium": "<1"}
{"tautomer_a": "NCC(=O)C1CCSC1", "tautomer_b": "NC=C(O)C1CCSC1", "delta_h_a_to_b_kj_per_mol": 22.7, "delta_g_a_to_b_kj_per_mol": 25.7, "b_at_equilibrium": "<1"}
{"tautomer_a": "NCC(=O)C1CCSC1", "tautomer_b": "N=CC(O)C1CCSC1", "delta_h_a_to_b_kj_per_mol": 28.1, "delta_g_a_to_b_kj_per_mol": 34.2, "b_at_equilibrium": "<1"}
{"tautomer_a": "CC(=O)C(CF)CC=O", "tautomer_b": "CC(O)=C(CF)CC=O", "delta_h_a_to_b_kj_per_mol": 50.5, "delta_g_a_to_b_kj_per_mol": 49.3, "b_at_equilibrium": "<1"}
{"tautomer_a": "CC(=O)C(CF)CC=O", "tautomer_b": "C=C(O)C(C=CO)CF", "delta_h_a_to_b_kj_per_mol": 86.6, "delta_g_a_to_b_kj_per_mol": 89.9, "b_at_equilibrium": "<1"}
{"tautomer_a": "CC(=O)C(CF)CC=O", "tautomer_b": "C=C(O)C(CF)CC=O", "delta_h_a_to_b_kj_per_mol": 50.2, "delta_g_a_to_b_kj_per_mol": 54.8, "b_at_equilibrium": "<1"}
{"tautomer_a": "CC(=O)C(CF)CC=O", "tautomer_b": "CC(=O)C(C=CO)CF", "delta_h_a_to_b_kj_per_mol": 25.8, "delta_g_a_to_b_kj_per_mol": 29.3, "b_at_equilibrium": "<1"}